# Calculated electron affinities of radicals (gas phase, 298.15 K, from a machine-learned potential, ±0.5 kcal/mol)

{"radical": "C#CCC(=C=O)[CH]C(N)=O", "anion": "C#CCC(=C=O)[CH-]C(N)=O", "electron_affinity_kcal_per_mol": 38.3}
{"radical": "C#CCC(=C=O)CC([NH])=O", "anion": "C#CCC(=C=O)CC([NH-])=O", "electron_affinity_kcal_per_mol": 73.9}
{"radical": "[C]#CCC(=C=O)CC(N)=O", "anion": "[C-]#CCC(=C=O)CC(N)=O", "electron_affinity_kcal_per_mol": 87.2}